Bonds broken and formed, computed (isolated molecules, 298.15 K, bond dissociation enthalpies in kcal/mol, from a machine-learned potential, ±0.4 kcal/mol)

NN1CC1 + BrBr → NBr + BrN1CC1
Broken: N-N in NN1CC1 61.1, Br-Br in BrBr 46.0
Formed: N-Br in NBr 52.1, N-Br in BrN1CC1 45.7
ΔH = 107.1 - 97.8 = 9.3 kcal/mol

O=CC1CN1CF + N → NC=O + FCN1CC1
Broken: C-C in O=CC1CN1CF 90.5, N-H in N 107.2
Formed: C-N in NC=O 99.4, C-H in FCN1CC1 105.6
ΔH = 197.7 - 205.0 = -7.3 kcal/mol